# Enthalpies of isomers, computed (gas phase, 298.15 K)

## C13H24N2O2S (±0.3 kcal/mol)

isomer                                              relative enthalpy (kcal/mol)
O=S(=O)(N[C@@H]1CCCNC1)[C@@H]1C[C@H]2CCCC[C@H]21    0.0
O=S(=O)(N[C@@H]1CCCNC1)[C@@H]1C[C@@H]2CCCC[C@@H]21  0.7
O=S(=O)(N[C@@H]1CCCNC1)[C@@H]1C[C@@H]2CCCC[C@H]21   2.2
O=S(=O)(N[C@@H]1CCCNC1)[C@@H]1C[C@H]2CCCC[C@@H]21   4.8

## C17H28N6O (±0.3 kcal/mol)

isomer                                                  relative enthalpy (kcal/mol)
C(=N\C1CCCCC1)/n1cc(O[C@@H]2NC[C@@H]3CCNC[C@@H]3N2)cn1  0.0
C(=N/C1CCCCC1)/n1cc(O[C@@H]2NC[C@H]3CCNC[C@H]3N2)cn1    8.0
C(=N/C1CCCCC1)/n1cc(O[C@@H]2NC[C@H]3CCNC[C@@H]3N2)cn1   11.3

## C4H11NSi (±0.16 kcal/mol)

isomer            relative enthalpy (kcal/mol)
CN(C)/C=C/[SiH3]  0.0
CN(C)/C=C\[SiH3]  3.9

## C4H6BF3O4 (±0.2 kcal/mol)

isomer                        relative enthalpy (kcal/mol)
OB(O)[C@@H](O)/C=C/OC(F)(F)F  0.0
OB(O)[C@@H](O)/C=C\OC(F)(F)F  0.1